Tautomeric equilibria (computed, gas phase, 298.15 K, from a machine-learned potential, ±1.6 kJ/mol)

tautomer A: tautomer B; ΔH (A to B) (kJ/mol); ΔG (A to B) (kJ/mol)
CSCC(=O)OCS: CSC=C(O)OCS; 88.6; 88.5
CSCOC(=O)CC#N: CSCOC(O)=CC#N; 69.2; 70.3
CSCOC(=O)CC=O: CSCOC(=O)C=CO; -12.8; -9.3
CSCOC(=O)CCN: CSCOC(O)=CCN; 85.0; 88.0
CSCOC(=O)CCO: CSCOC(O)=CCO; 110.0; 110.4
CSCOC(=O)CN: CSCOC(O)C=N; 82.2; 85.1
CSCOC(=O)CN: CSCOC(O)=CN; 100.5; 102.6
CSCOC(=O)CO: CSCOC(O)=CO; 109.4; 112.1
CSCOC(=O)CO: CSCOC(O)C=O; 76.7; 76.3
CSCOC(=O)CSC: CSC=C(O)OCSC; 87.8; 87.6